Proton affinities (computed, gas phase, 298.15 K, from a machine-learned potential, ±0.5 kcal/mol)

**C1CCC2NC2NC1**

ion formed	atom	proton affinity (kcal/mol)
C1CCC2NC2[NH2+]C1	N	227.1

**CC(=O)NCN(C)C(=O)CN(C)C**

ion formed	atom	proton affinity (kcal/mol)
CC(=O)NCN(C)C(=O)C[NH+](C)C	N	241.0
CC(=O)NCN(C)C(=[OH+])CN(C)C	O	229.3

**C=CCCC(=N)O**

ion formed	atom	proton affinity (kcal/mol)
C=CCCC(=[NH2+])O	N	227.1
C=CCCC(=N)[OH2+]	O	186.1